## Bonds broken and formed (computed, isolated molecules, 298.15 K, bond dissociation enthalpies in kJ/mol, from a machine-learned potential, ±2 kJ/mol)

Nc1nc(=O)[nH]cc1-c1ccccc1 + BrBr -> Brc1ccccc1 + Nc1nc(=O)[nH]cc1Br; broken C-C in Nc1nc(=O)[nH]cc1-c1ccccc1 507.3, Br-Br in BrBr 192.5; formed C-Br in Brc1ccccc1 343.3, C-Br in Nc1nc(=O)[nH]cc1Br 350.3; ΔH 699.8 - 693.6 = 6.2 kJ/mol

Nc1nc(=O)[nH]cc1C(F)F + ClCl -> FC(F)Cl + Nc1nc(=O)[nH]cc1Cl; broken C-C in Nc1nc(=O)[nH]cc1C(F)F 458.6, Cl-Cl in ClCl 242.0; formed C-Cl in FC(F)Cl 360.9, C-Cl in Nc1nc(=O)[nH]cc1Cl 410.3; ΔH 700.6 - 771.2 = -70.6 kJ/mol

Nc1nc(=O)[nH]cc1C1CC1 + F -> Nc1nc(=O)[nH]cc1F + C1CC1; broken C-C in Nc1nc(=O)[nH]cc1C1CC1 489.0, F-H in F 570.3; formed C-F in Nc1nc(=O)[nH]cc1F 518.5, C-H in C1CC1 454.7; ΔH 1059.3 - 973.2 = 86.1 kJ/mol